Calculated proton affinities (gas phase, 298.15 K, from a machine-learned potential, ±0.02 eV)

**CCc1ccc(NC(C)=O)[nH]1**

| ion formed | atom | proton affinity (eV) |
| --- | --- | --- |
| CCc1ccc(NC(C)=[OH+])[nH]1 | O | 9.190 |

**CCc1ccc(O)[nH]1**

| ion formed | atom | proton affinity (eV) |
| --- | --- | --- |
| CCc1ccc([OH2+])[nH]1 | O | 7.634 |